Calculated conformers (gas phase, atoms numbered as in the SMILES, hydrogens last, ±0.4 kJ/mol)

C[Si](C)(CC(=O)N[C@@H]1CC[C@@H]2NCC[C@@H]21)c1ccnnc1

conformer,shape,relative energy (kJ/mol)
1,C1-Si2-C4-C5 -73°; Si2-C4-C5-O6 62°; C4-C5-N7-C8 173°; C5-N7-C8-C9 -94°; C1-Si2-C16-C17 10°; hydrogen bond N7-H···N12 2.18 Å,0.00
2,C1-Si2-C4-C5 -78°; Si2-C4-C5-O6 -102°; C4-C5-N7-C8 179°; C5-N7-C8-C9 -173°; C1-Si2-C16-C17 152°,8.80
3,C1-Si2-C4-C5 -47°; Si2-C4-C5-O6 -62°; C4-C5-N7-C8 -180°; C5-N7-C8-C9 -93°; C1-Si2-C16-C17 126°,17.02
4,C1-Si2-C4-C5 59°; Si2-C4-C5-O6 9°; C4-C5-N7-C8 -173°; C5-N7-C8-C9 -131°; C1-Si2-C16-C17 37°; hydrogen bond N7-H···N12 2.25 Å,17.13
5,C1-Si2-C4-C5 -48°; Si2-C4-C5-O6 -52°; C4-C5-N7-C8 -180°; C5-N7-C8-C9 -161°; C1-Si2-C16-C17 176°,20.57

C[Si](C)(CC(=O)N[C@@H]1CC[C@@H]2NCC[C@H]21)c1ccnnc1

conformer,shape,relative energy (kJ/mol)
1,C1-Si2-C4-C5 159°; Si2-C4-C5-O6 62°; C4-C5-N7-C8 173°; C5-N7-C8-C9 -98°; C1-Si2-C16-C17 149°,0.00
2,C1-Si2-C4-C5 67°; Si2-C4-C5-O6 -67°; C4-C5-N7-C8 178°; C5-N7-C8-C9 -163°; C1-Si2-C16-C17 132°,0.80
3,C1-Si2-C4-C5 -162°; Si2-C4-C5-O6 -79°; C4-C5-N7-C8 -173°; C5-N7-C8-C9 -166°; C1-Si2-C16-C17 -142°,3.20

C[Si](C)(CC(=O)N[C@@H]1CC[C@H]2NCC[C@@H]21)c1ccnnc1

conformer,shape,relative energy (kJ/mol)
1,C1-Si2-C4-C5 -76°; Si2-C4-C5-O6 72°; C4-C5-N7-C8 166°; C5-N7-C8-C9 -153°; C1-Si2-C16-C17 30°,0.00
2,C1-Si2-C4-C5 -70°; Si2-C4-C5-O6 -78°; C4-C5-N7-C8 178°; C5-N7-C8-C9 -162°; C1-Si2-C16-C17 140°,8.19
3,C1-Si2-C4-C5 155°; Si2-C4-C5-O6 69°; C4-C5-N7-C8 177°; C5-N7-C8-C9 -160°; C1-Si2-C16-C17 160°,8.22
4,C1-Si2-C4-C5 76°; Si2-C4-C5-O6 -40°; C4-C5-N7-C8 178°; C5-N7-C8-C9 -160°; C1-Si2-C16-C17 51°,9.23
5,C1-Si2-C4-C5 48°; Si2-C4-C5-O6 61°; C4-C5-N7-C8 179°; C5-N7-C8-C9 -163°; C1-Si2-C16-C17 -3°,9.27

C[Si](C)(CC(=O)N[C@@H]1CC[C@H]2NCC[C@H]21)c1ccnnc1

conformer,shape,relative energy (kJ/mol)
1,C1-Si2-C4-C5 159°; Si2-C4-C5-O6 68°; C4-C5-N7-C8 168°; C5-N7-C8-C9 -143°; C1-Si2-C16-C17 158°,0.00
2,C1-Si2-C4-C5 164°; Si2-C4-C5-O6 60°; C4-C5-N7-C8 179°; C5-N7-C8-C9 -75°; C1-Si2-C16-C17 -22°,7.19
3,C1-Si2-C4-C5 163°; Si2-C4-C5-O6 74°; C4-C5-N7-C8 166°; C5-N7-C8-C9 -161°; C1-Si2-C16-C17 153°,8.49
4,C1-Si2-C4-C5 161°; Si2-C4-C5-O6 54°; C4-C5-N7-C8 174°; C5-N7-C8-C9 61°; C1-Si2-C16-C17 -20°,9.89
5,C1-Si2-C4-C5 -74°; Si2-C4-C5-O6 65°; C4-C5-N7-C8 174°; C5-N7-C8-C9 -81°; C1-Si2-C16-C17 81°,14.26

CC#CCOC(=O)OCC(C)=O

conformer,shape,relative energy (kJ/mol)
1,C3-C4-O5-C6 77°; C4-O5-C6-O7 6°; O5-C6-O8-C9 180°; C6-O8-C9-C10 -77°; O8-C9-C10-C11 -5°,0.00
2,C3-C4-O5-C6 79°; C4-O5-C6-O7 4°; O5-C6-O8-C9 179°; C6-O8-C9-C10 82°; O8-C9-C10-C11 -1°,1.92
3,C3-C4-O5-C6 -177°; C4-O5-C6-O7 2°; O5-C6-O8-C9 174°; C6-O8-C9-C10 -72°; O8-C9-C10-C11 176°,2.58
4,C3-C4-O5-C6 -77°; C4-O5-C6-O7 -6°; O5-C6-O8-C9 -175°; C6-O8-C9-C10 71°; O8-C9-C10-C11 -173°,2.59
5,C3-C4-O5-C6 -78°; C4-O5-C6-O7 -5°; O5-C6-O8-C9 -176°; C6-O8-C9-C10 72°; O8-C9-C10-C11 -173°,2.74

O=[N+]([O-])c1ccc([C@@H](Cl)CCO)cc1

conformer,shape,relative energy (kJ/mol)
1,O1-N2-C4-C5 179°; C6-C7-C8-Cl9 131°; C7-C8-C10-C11 59°; C8-C10-C11-O12 57°; C10-C11-O12-H22 177°,0.00
2,O1-N2-C4-C5 -1°; C6-C7-C8-Cl9 128°; C7-C8-C10-C11 174°; C8-C10-C11-O12 -60°; C10-C11-O12-H22 173°,0.27
3,O1-N2-C4-C5 179°; C6-C7-C8-Cl9 134°; C7-C8-C10-C11 60°; C8-C10-C11-O12 56°; C10-C11-O12-H22 74°,2.10
4,O1-N2-C4-C5 179°; C6-C7-C8-Cl9 -55°; C7-C8-C10-C11 171°; C8-C10-C11-O12 -59°; C10-C11-O12-H22 -75°,3.96
5,O1-N2-C4-C5 179°; C6-C7-C8-Cl9 126°; C7-C8-C10-C11 175°; C8-C10-C11-O12 -174°; C10-C11-O12-H22 -173°,7.51